## Calculated vibrations of O=C(Nc1nsc(Br)c1Cl)[C@H]1CN[C@H]2CCC[C@@H]2C1, C12H15BrClN3OS (isolated molecules, harmonic)

Vibrational wavenumbers, cm⁻¹: 12, 34, 57, 65, 77, 106, 116, 129, 139, 154, 219, 242, 248, 277, 310, 326, 336, 349, 381, 436, 451, 464, 514, 517, 532, 598, 620, 634, 680, 711, 722, 745, 768, 799, 836, 848, 864, 897, 911, 914, 923, 949, 967, 1002, 1018, 1027, 1042, 1101, 1122, 1128, 1133, 1152, 1170, 1185, 1198, 1229, 1237, 1254, 1272, 1275, 1304, 1321, 1327, 1328, 1340, 1344, 1367, 1382, 1400, 1412, 1430, 1466, 1480, 1492, 1495, 1499, 1503, 1521, 1551, 1584, 1749, 2969, 2992, 3026, 3031, 3038, 3042, 3068, 3082, 3084, 3091, 3100, 3106, 3120, 3509, 3574
Zero-point energy: 168.0 kcal/mol
Entropy at 298.15 K (vibrations below 60 cm^-1 counted as 60): 577.9 J/(mol K)
Rotational constants (GHz): 0.618, 0.101, 0.097